Vibrations (computed, gas phase, harmonic):

NCCC(=O)CS, C4H9NOS

Vibrational wavenumbers, cm⁻¹: 48, 59, 155, 174, 227, 268, 309, 359, 446, 538, 592, 726, 761, 819, 874, 909, 948, 988, 1070, 1115, 1125, 1195, 1218, 1235, 1275, 1355, 1403, 1432, 1446, 1468, 1509, 1657, 1764, 2703, 3005, 3034, 3080, 3082, 3087, 3153, 3511, 3596
Zero-point energy: 345.2 kJ/mol
Entropy at 298.15 K (vibrations below 60 cm^-1 counted as 60): 385.8 J/(mol K)
Rotational constants (GHz): 5.281, 1.016, 0.943

C[C@H](O)CC[C@](C)(NC#N)c1nnon1, C8H13N5O2

Vibrational wavenumbers, cm⁻¹: 22, 34, 49, 64, 98, 137, 187, 197, 210, 247, 258, 272, 292, 319, 323, 360, 420, 436, 441, 484, 532, 545, 584, 627, 667, 692, 737, 770, 805, 883, 906, 939, 947, 959, 981, 1047, 1057, 1072, 1082, 1108, 1122, 1149, 1160, 1201, 1215, 1230, 1296, 1317, 1328, 1364, 1388, 1397, 1420, 1423, 1442, 1457, 1476, 1477, 1498, 1503, 1506, 1508, 1553, 1575, 2285, 3004, 3037, 3041, 3046, 3054, 3092, 3093, 3114, 3130, 3139, 3149, 3399, 3837
Zero-point energy: 587.4 kJ/mol
Entropy at 298.15 K (vibrations below 60 cm^-1 counted as 60): 514.8 J/(mol K)
Rotational constants (GHz): 0.753, 0.478, 0.398

C=CCC/C(CCO)=N/O, C7H13NO2

Vibrational wavenumbers, cm⁻¹: 68, 85, 114, 138, 155, 209, 231, 254, 328, 354, 382, 412, 440, 464, 550, 570, 602, 632, 774, 841, 880, 916, 951, 956, 980, 998, 1033, 1042, 1069, 1092, 1127, 1187, 1214, 1238, 1264, 1283, 1336, 1358, 1371, 1402, 1404, 1418, 1423, 1461, 1474, 1482, 1487, 1519, 1690, 1700, 3028, 3037, 3048, 3062, 3066, 3101, 3103, 3118, 3143, 3155, 3242, 3784, 3847
Zero-point energy: 520.9 kJ/mol
Entropy at 298.15 K (vibrations below 60 cm^-1 counted as 60): 428.9 J/(mol K)
Rotational constants (GHz): 1.560, 1.073, 0.882

C=CCC/C(CCO)=N\O, C7H13NO2

Vibrational wavenumbers, cm⁻¹: 40, 50, 73, 103, 150, 168, 212, 252, 308, 333, 374, 400, 428, 503, 539, 590, 618, 656, 769, 846, 880, 937, 940, 950, 990, 1012, 1021, 1038, 1073, 1103, 1121, 1206, 1224, 1248, 1258, 1294, 1314, 1329, 1373, 1379, 1404, 1428, 1442, 1458, 1463, 1489, 1501, 1511, 1696, 1711, 3020, 3023, 3026, 3052, 3064, 3094, 3104, 3120, 3139, 3148, 3238, 3786, 3848
Zero-point energy: 519.6 kJ/mol
Entropy at 298.15 K (vibrations below 60 cm^-1 counted as 60): 444.3 J/(mol K)
Rotational constants (GHz): 2.809, 0.590, 0.513

COC(=O)CC(=O)N(C)CCCO, C8H15NO4

Vibrational wavenumbers, cm⁻¹: 24, 48, 76, 78, 89, 97, 147, 160, 174, 184, 228, 255, 264, 298, 368, 412, 423, 468, 548, 579, 595, 627, 674, 720, 783, 853, 875, 893, 968, 970, 984, 1065, 1074, 1102, 1111, 1148, 1151, 1185, 1190, 1209, 1220, 1223, 1293, 1305, 1341, 1356, 1384, 1396, 1419, 1452, 1454, 1461, 1480, 1482, 1487, 1497, 1500, 1508, 1510, 1513, 1541, 1704, 1810, 3008, 3026, 3032, 3058, 3068, 3073, 3082, 3092, 3106, 3133, 3134, 3152, 3165, 3183, 3710
Zero-point energy: 624.8 kJ/mol
Entropy at 298.15 K (vibrations below 60 cm^-1 counted as 60): 510.2 J/(mol K)
Rotational constants (GHz): 1.261, 0.458, 0.375

CO/C=C(/O)CCCl, C5H9ClO2

Vibrational wavenumbers, cm⁻¹: 40, 67, 94, 171, 176, 218, 288, 324, 365, 413, 477, 551, 624, 689, 790, 822, 939, 971, 1021, 1060, 1157, 1165, 1186, 1227, 1235, 1258, 1292, 1337, 1357, 1441, 1471, 1485, 1494, 1499, 1515, 1755, 3014, 3039, 3085, 3102, 3112, 3134, 3149, 3168, 3828
Zero-point energy: 362.5 kJ/mol
Entropy at 298.15 K (vibrations below 60 cm^-1 counted as 60): 406.1 J/(mol K)
Rotational constants (GHz): 1.908, 1.265, 0.896